Calculated isomers (isolated molecules, 298.15 K):

C7H9ClO3S (±0.01 eV)

isomer: enthalpy above the lowest of these (eV)
C=C/C=C(\C(=O)CCl)S(C)(=O)=O: 0.000
C=C/C=C(/C(=O)CCl)S(C)(=O)=O: 0.022

C15H15NO5 (±0.04 eV)

C=C(C(=O)O)c1ccc(OCC)c(OCc2ncco2)c1: 0.000
C#C[C@@H](OC#Cc1ccc(NO)cc1OC)C(=O)OCC: 4.969

C9H14O3 (±0.02 eV)

C=C(CO/C=C/C(=O)O)C(C)C: 0.000
C=C(CO/C=C/CC)CC(=O)O: 0.200
C=C[C@@H](CC)OC/C=C/C(=O)O: 0.228
C=C[C@@H](OC(=O)CCO)C(=C)C: 0.233
C=C[C@@H](C)OC/C=C/C(=O)OC: 0.664
C=C(CO/C=C/CCO)C(C)=O: 0.960
C=C(CO)CO/C=C\CC(C)=O: 0.985
C=C[C@@H](OC(=O)COC)C1CC1: 1.214
C=C[C@@H](OC)OC/C=C/C(C)=O: 1.328
C=C(COC)CO/C=C/C(C)=O: 1.355
C=C(CO/C=C/COC)C(C)=O: 1.449
C=C(CO/C=C\CCO)[C@@H]1CO1: 2.298